Computed vibrations (isolated molecules, harmonic)

**C=CCCC(=O)O/N=C/CN, C7H12N2O2**

Vibrational wavenumbers, cm⁻¹: 22, 30, 51, 70, 91, 110, 149, 159, 230, 248, 299, 319, 365, 411, 465, 574, 640, 684, 728, 793, 837, 897, 926, 939, 947, 964, 986, 999, 1008, 1026, 1084, 1134, 1151, 1171, 1197, 1230, 1300, 1317, 1330, 1343, 1386, 1397, 1404, 1463, 1469, 1479, 1495, 1679, 1695, 1697, 1840, 3037, 3048, 3056, 3073, 3088, 3108, 3113, 3138, 3147, 3237, 3508, 3582
Zero-point energy: 499 kJ/mol
Entropy at 298.15 K (vibrations below 60 cm^-1 counted as 60): 477.5 J/(mol K)
Rotational constants (GHz): 4.756, 0.331, 0.316

**C=CCCC(=O)O/N=C\CN, C7H12N2O2**

Vibrational wavenumbers, cm⁻¹: 28, 58, 72, 93, 117, 136, 173, 177, 246, 272, 305, 331, 503, 518, 559, 561, 567, 599, 728, 798, 857, 861, 892, 924, 932, 944, 979, 1006, 1026, 1026, 1052, 1117, 1140, 1160, 1199, 1229, 1317, 1320, 1332, 1344, 1378, 1401, 1425, 1454, 1470, 1486, 1491, 1666, 1687, 1694, 1833, 3044, 3067, 3072, 3074, 3108, 3121, 3148, 3158, 3169, 3241, 3509, 3597
Zero-point energy: 501 kJ/mol
Entropy at 298.15 K (vibrations below 60 cm^-1 counted as 60): 463.7 J/(mol K)
Rotational constants (GHz): 2.461, 0.465, 0.405

**C=CCCC(=O)O/N=C/c1ccco1, C10H11NO3**

Vibrational wavenumbers, cm⁻¹: 30, 40, 58, 71, 81, 116, 135, 153, 218, 234, 290, 321, 379, 396, 456, 550, 604, 604, 614, 658, 679, 763, 789, 806, 830, 889, 892, 900, 937, 949, 956, 965, 997, 1012, 1025, 1036, 1083, 1106, 1136, 1162, 1193, 1231, 1244, 1302, 1308, 1315, 1329, 1362, 1404, 1435, 1456, 1463, 1493, 1524, 1599, 1680, 1696, 1831, 3050, 3066, 3093, 3112, 3138, 3147, 3151, 3236, 3261, 3272, 3294
Zero-point energy: 512 kJ/mol
Entropy at 298.15 K (vibrations below 60 cm^-1 counted as 60): 498.1 J/(mol K)
Rotational constants (GHz): 1.244, 0.273, 0.227

**C=CCCC(=O)O/N=C\c1ccco1, C10H11NO3**

Vibrational wavenumbers, cm⁻¹: 19, 46, 62, 78, 86, 129, 146, 188, 204, 240, 278, 342, 420, 516, 528, 548, 560, 607, 641, 679, 694, 759, 769, 853, 856, 868, 902, 904, 922, 926, 936, 969, 989, 1015, 1035, 1044, 1057, 1115, 1137, 1172, 1196, 1217, 1235, 1273, 1281, 1317, 1344, 1365, 1393, 1423, 1455, 1459, 1486, 1518, 1609, 1679, 1693, 1827, 3048, 3066, 3096, 3113, 3140, 3170, 3195, 3234, 3266, 3290, 3299
Zero-point energy: 514 kJ/mol
Entropy at 298.15 K (vibrations below 60 cm^-1 counted as 60): 488.3 J/(mol K)
Rotational constants (GHz): 2.255, 0.256, 0.243

**C=NOC(=O)CC#CC, C6H7NO2**

Vibrational wavenumbers, cm⁻¹: 17, 20, 67, 68, 127, 189, 190, 276, 353, 362, 421, 481, 561, 728, 788, 798, 904, 954, 956, 996, 1056, 1060, 1123, 1181, 1206, 1237, 1375, 1420, 1425, 1458, 1492, 1493, 1674, 1865, 2335, 3051, 3055, 3094, 3123, 3126, 3127, 3253
Zero-point energy: 314 kJ/mol
Entropy at 298.15 K (vibrations below 60 cm^-1 counted as 60): 426.5 J/(mol K)
Rotational constants (GHz): 7.969, 0.599, 0.561

**C=NOC(=O)CC(N)=O, C4H6N2O3**

Vibrational wavenumbers, cm⁻¹: 27, 51, 66, 142, 170, 279, 354, 384, 423, 493, 504, 577, 608, 710, 784, 800, 854, 918, 969, 982, 1006, 1119, 1156, 1203, 1230, 1362, 1386, 1425, 1450, 1623, 1676, 1770, 1826, 3060, 3126, 3156, 3255, 3563, 3715
Zero-point energy: 288 kJ/mol
Entropy at 298.15 K (vibrations below 60 cm^-1 counted as 60): 404.0 J/(mol K)
Rotational constants (GHz): 4.809, 0.788, 0.696